**Conformers of C=C(CO/C=C/OC(C)=O)[S@@](C)=O (calculated, gas phase, atoms numbered as in the SMILES, hydrogens last, ±0.4 kJ/mol)**

| conformer | shape | ΔE (kJ/mol) |
| --- | --- | --- |
| 1 | C1-C2-C3-O4 -138°; C2-C3-O4-C5 -176°; C3-O4-C5-C6 -1°; C5-C6-O7-C8 -174°; C6-O7-C8-C9 -179° | 0.00 |
| 2 | C1-C2-C3-O4 112°; C2-C3-O4-C5 -67°; C3-O4-C5-C6 152°; C5-C6-O7-C8 175°; C6-O7-C8-C9 -179° | 1.40 |
| 3 | C1-C2-C3-O4 15°; C2-C3-O4-C5 79°; C3-O4-C5-C6 -6°; C5-C6-O7-C8 -179°; C6-O7-C8-C9 -179° | 1.86 |
| 4 | C1-C2-C3-O4 -3°; C2-C3-O4-C5 179°; C3-O4-C5-C6 0°; C5-C6-O7-C8 -177°; C6-O7-C8-C9 -179° | 3.41 |
| 5 | C1-C2-C3-O4 -116°; C2-C3-O4-C5 -142°; C3-O4-C5-C6 -142°; C5-C6-O7-C8 -172°; C6-O7-C8-C9 -180° | 5.53 |